# Computed reaction enthalpies from bond strengths (isolated molecules, 298.15 K, bond dissociation enthalpies in kcal/mol, ±0.5 kcal/mol)

CN(C)CNC(=O)C(N)C=O + N (ammonia) -> CN(C)N + CNC(=O)C(N)C=O; broken N-C in CN(C)CNC(=O)C(N)C=O 75.7, N-H in N (ammonia) 107.2; formed N-N in CN(C)N 62.4, C-H in CNC(=O)C(N)C=O 93.4; ΔH 182.9 - 155.8 = 27.1 kcal/mol

CN(C)CNC(=O)C(N)S + [H][H] (hydrogen) -> CN(C)CNC(=O)CN + S (hydrogen sulfide); broken C-S in CN(C)CNC(=O)C(N)S 58.5, H-H in [H][H] (hydrogen) 104.1; formed C-H in CN(C)CNC(=O)CN 83.5, S-H in S (hydrogen sulfide) 90.9; ΔH 162.6 - 174.4 = -11.8 kcal/mol